Geometry and vibrations, computed (isolated molecules, Å, at the energy minimum)

FC(F)(F)O[C@@H]1C[C@@H]2CCCCS[C@H]2N1, C9H14F3NOS:

29
FC(F)(F)O[C@@H]1C[C@@H]2CCCCS[C@H]2N1
C -0.4175 -0.7562 -0.3832
F 4.2176 -0.4186 0.6694
F 3.7022 -1.7315 2.3033
H -0.0501 2.7088 -0.4375
H -0.1208 1.7246 1.0094
H 2.6557 -1.4385 -1.2599
H -3.5729 1.2327 1.2927
H -3.4339 -1.2089 0.8320
H -0.4910 -0.8312 0.7073
O 2.2201 -1.3990 0.7665
C 0.0977 0.6179 -0.8139
C -0.4676 1.7865 -0.0274
H 0.5254 -2.6006 -0.6617
H -2.3685 1.8390 -1.0573
H -2.0220 0.5274 1.6427
C -3.1554 -0.4551 0.0971
C -1.9952 1.8795 -0.0311
H 2.0335 0.9451 0.1616
C 3.5222 -1.5161 1.0104
H -2.2698 2.8587 0.3627
C 1.8627 -1.0481 -0.6284
S -2.0119 -1.1938 -1.1068
F 4.0865 -2.5334 0.3410
C -2.6846 0.8070 0.8214
H -4.0423 -0.2318 -0.4958
H -0.1850 0.7253 -1.8627
C 1.6271 0.4624 -0.7244
H 2.1299 0.8792 -1.5941
N 0.6079 -1.6312 -0.9334

Vibrational wavenumbers, cm⁻¹: 28, 33, 56, 83, 124, 159, 174, 244, 268, 281, 287, 325, 380, 418, 444, 466, 476, 497, 576, 602, 635, 653, 676, 729, 787, 795, 812, 816, 854, 902, 925, 950, 952, 991, 1002, 1014, 1058, 1070, 1110, 1118, 1140, 1162, 1171, 1181, 1205, 1233, 1241, 1263, 1281, 1296, 1303, 1319, 1328, 1330, 1346, 1366, 1372, 1381, 1397, 1410, 1420, 1456, 1484, 1490, 1492, 1494, 1507, 3004, 3012, 3032, 3035, 3052, 3054, 3067, 3074, 3081, 3082, 3104, 3122, 3135, 3568
Zero-point energy: 6.401 eV
Entropy at 298.15 K (vibrations below 60 cm^-1 counted as 60): 493.1 J/(mol K)
Rotational constants (GHz): 1.126, 0.268, 0.251

FC(F)(F)O[C@@H]1C[C@H]2CCCCS[C@@H]2N1, C9H14F3NOS:

29
FC(F)(F)O[C@@H]1C[C@H]2CCCCS[C@@H]2N1
H -0.4264 -0.4949 0.8708
H -2.0486 1.1950 1.2015
H -2.0053 -2.5263 -2.1788
C -0.2565 0.4389 0.3336
C -2.6548 -0.8827 -0.9344
H 3.0358 1.0412 0.6681
C 3.1834 -0.8157 2.2040
H -3.6660 -1.1318 -1.2635
N 1.8052 0.2743 -0.8206
O 2.2612 -0.7965 1.2463
F 4.4235 -0.5975 1.7357
H 2.4270 -0.3373 -1.3255
C 2.1045 0.4950 0.5408
H 0.0153 0.6846 -1.8308
H -1.7559 -0.9408 -2.8944
H -2.2940 1.0384 -1.8092
C 0.3796 0.0561 -1.0145
H -2.5181 -1.3589 0.0384
H 0.7864 1.1486 2.1413
H -1.3669 2.2426 -0.0222
S 0.0302 -1.6710 -1.4713
C 0.8623 1.1933 1.0585
C -2.5527 0.6445 -0.8232
H 0.8937 2.2384 0.7463
F 3.1740 -2.0000 2.7917
H -3.5395 1.0498 -0.5956
C -1.7026 -1.5024 -1.9596
F 2.9771 0.1192 3.1478
C -1.5716 1.1961 0.2191

Vibrational wavenumbers, cm⁻¹: 29, 45, 52, 100, 118, 157, 175, 236, 266, 297, 326, 340, 358, 409, 445, 453, 476, 491, 553, 596, 628, 641, 668, 686, 763, 774, 806, 830, 867, 900, 905, 945, 962, 982, 996, 1018, 1053, 1071, 1093, 1122, 1143, 1164, 1171, 1180, 1206, 1228, 1245, 1260, 1282, 1297, 1305, 1314, 1328, 1332, 1355, 1366, 1376, 1382, 1394, 1414, 1424, 1464, 1468, 1487, 1490, 1497, 1509, 3021, 3025, 3030, 3034, 3037, 3055, 3061, 3071, 3079, 3083, 3098, 3119, 3141, 3598
Zero-point energy: 6.395 eV
Entropy at 298.15 K (vibrations below 60 cm^-1 counted as 60): 491.8 J/(mol K)
Rotational constants (GHz): 1.087, 0.292, 0.268

FC(F)(F)O[C@@H]1C[C@H]2CCCCS[C@H]2N1, C9H14F3NOS:

29
FC(F)(F)O[C@@H]1C[C@H]2CCCCS[C@H]2N1
F 2.7859 -3.7464 1.8259
H -0.2860 2.1600 1.6838
H -0.5660 3.2862 -1.6476
C -1.4075 2.6002 -1.5276
F 0.9401 -4.3192 2.7793
H -2.0633 0.7333 -2.4075
O 1.0153 -2.4003 1.7894
C -0.1109 0.2937 0.6962
H 2.3630 -1.9072 0.3097
H -1.0907 1.7348 -3.4737
H 0.6039 -2.2610 -1.2022
F 1.1002 -4.3035 0.6269
C -0.2976 1.8025 0.6524
H 2.0228 0.4447 0.4881
H -2.2982 3.1277 -1.8802
C 1.4463 -3.6582 1.7513
S 0.2716 0.4033 -2.1085
H -2.3827 1.5606 0.1006
C 1.3723 -1.5826 0.6216
H 1.5383 -0.0271 2.1283
N 0.3955 -1.6910 -0.4014
C -1.5772 2.2880 -0.0407
H -0.8131 -0.1361 1.4172
C -1.1995 1.4017 -2.4419
H -1.9114 3.2047 0.4468
C -0.3322 -0.4666 -0.6167
H -1.3907 -0.6606 -0.8002
H 0.5654 2.2543 0.1579
C 1.3065 -0.1359 1.0725

Vibrational wavenumbers, cm⁻¹: 35, 38, 65, 104, 138, 167, 205, 221, 240, 260, 309, 337, 388, 414, 425, 443, 479, 502, 530, 590, 615, 654, 682, 686, 728, 791, 808, 832, 855, 880, 907, 944, 960, 997, 1016, 1018, 1037, 1075, 1095, 1123, 1127, 1158, 1173, 1175, 1211, 1217, 1261, 1268, 1273, 1284, 1303, 1314, 1326, 1335, 1356, 1373, 1383, 1386, 1397, 1409, 1423, 1462, 1470, 1483, 1487, 1496, 1499, 3020, 3022, 3027, 3032, 3033, 3044, 3059, 3068, 3075, 3079, 3100, 3102, 3139, 3636
Zero-point energy: 6.390 eV
Entropy at 298.15 K (vibrations below 60 cm^-1 counted as 60): 490.7 J/(mol K)
Rotational constants (GHz): 1.388, 0.251, 0.233

FC(F)(F)O[C@@H]1C[C@@H]2CCNC[C@@H]2[C@@H]2NCC[C@H]21, C12H19F3N2O:

37
FC(F)(F)O[C@@H]1C[C@@H]2CCNC[C@@H]2[C@@H]2NCC[C@H]21
H 0.5648 -2.9487 -1.1392
C -1.2292 -0.2121 -2.7428
H -1.7697 -3.1353 -1.3064
H -1.9135 -0.0144 -0.0546
C -1.3746 -1.7345 -2.7384
F -2.3322 3.1454 3.0577
H 3.1310 -1.3047 0.2489
C 2.5730 -0.5692 2.1074
H -0.1332 -0.6361 1.5488
C -0.3871 0.2852 -1.5522
F -1.8519 3.6588 1.0178
H 1.9092 0.6672 -0.2703
N -1.4140 -2.1914 -1.3567
C -0.4424 1.3009 0.7619
H 0.2147 1.1350 -1.8921
H 1.0816 0.5019 3.3263
C 0.4809 0.2130 1.2374
F -0.2907 3.5283 2.4823
H 0.1344 2.1850 0.4784
H -0.1616 -2.2827 0.3112
H -1.9147 1.5960 -0.7729
H 2.5071 -1.3486 2.8656
H 1.9250 1.5137 2.1578
H -2.2959 -2.0269 -3.2394
C -0.0777 -2.1415 -0.7652
H 3.5763 -0.1419 2.1578
O -1.3297 1.6617 1.8559
H -0.5422 -2.1935 -3.2940
C -1.2715 0.7943 -0.4063
C 1.3807 -0.2317 0.0939
H -0.7771 0.1053 -3.6838
H -2.2172 0.2471 -2.6911
H 1.3046 -0.9609 -1.9107
C 1.5022 0.5212 2.3241
C -1.4465 2.9645 2.0928
C 0.6041 -0.7985 -1.0855
N 2.2827 -1.1520 0.7755

Vibrational wavenumbers, cm⁻¹: 24, 48, 52, 65, 75, 122, 162, 193, 197, 211, 255, 307, 328, 340, 364, 397, 448, 469, 483, 513, 548, 560, 614, 631, 643, 660, 691, 696, 789, 807, 814, 860, 880, 888, 907, 917, 946, 948, 975, 1011, 1020, 1032, 1042, 1062, 1074, 1088, 1111, 1121, 1145, 1158, 1167, 1172, 1183, 1185, 1193, 1212, 1234, 1243, 1248, 1266, 1283, 1296, 1300, 1306, 1316, 1331, 1333, 1339, 1352, 1356, 1376, 1385, 1390, 1391, 1408, 1413, 1426, 1444, 1450, 1480, 1494, 1504, 1507, 1516, 1522, 1537, 2900, 2935, 2971, 3003, 3019, 3032, 3042, 3042, 3050, 3052, 3059, 3076, 3083, 3092, 3094, 3107, 3125, 3545, 3548
Zero-point energy: 8.618 eV
Entropy at 298.15 K (vibrations below 60 cm^-1 counted as 60): 530.4 J/(mol K)
Rotational constants (GHz): 0.605, 0.298, 0.223

FC(F)(F)O[C@@H]1C[C@@H]2CCOCN[C@@H]2C[C@@H]1C(F)(F)F, C11H15F6NO2:

35
FC(F)(F)O[C@@H]1C[C@@H]2CCOCN[C@@H]2C[C@@H]1C(F)(F)F
H 2.8480 2.0772 0.8720
H 0.2340 -1.6647 0.1300
C -1.3153 0.6084 0.6256
C 1.5080 1.3331 2.9321
F -3.7967 -0.1754 -0.5293
H 1.1573 -1.5159 -1.3481
C -1.5435 0.5143 -0.8773
C -0.8530 -0.7278 -1.4456
C 2.4941 -0.0073 0.3576
H -0.6895 -0.5951 -2.5142
H -1.5734 -0.3470 1.0870
H 0.4480 -0.3573 2.4982
H 4.2162 1.0002 1.1623
N 0.4288 0.6346 2.3046
F -3.4351 1.8802 -1.0326
H 1.3839 2.3964 2.6996
C 3.1322 1.0753 1.2210
F -0.4589 -3.3410 -2.3015
H -1.9549 1.3624 1.0799
H 1.4489 1.1892 4.0076
F -2.0055 -2.3609 -3.4143
H -1.0837 1.3798 -1.3604
C -3.0074 0.6243 -1.2441
F -2.5285 -3.7633 -1.8649
C 0.4567 -0.9901 -0.7007
C 0.1522 0.9416 0.9137
F -3.2138 0.3538 -2.5383
C -1.6848 -2.8045 -2.1953
O 2.8227 0.9297 2.5940
H 1.1776 1.0063 -0.9705
O -1.7477 -1.8492 -1.2624
H 0.2722 2.0250 0.8282
H 2.4977 -0.9284 0.9453
H 3.1305 -0.1919 -0.5109
C 1.0829 0.2881 -0.1483

Vibrational wavenumbers, cm⁻¹: 29, 31, 62, 62, 84, 104, 126, 145, 177, 202, 245, 253, 277, 282, 292, 315, 378, 411, 420, 430, 450, 485, 499, 528, 546, 563, 580, 604, 612, 634, 644, 690, 698, 738, 774, 816, 852, 905, 917, 946, 963, 990, 997, 1024, 1050, 1063, 1081, 1094, 1124, 1131, 1139, 1149, 1168, 1176, 1183, 1191, 1200, 1227, 1232, 1266, 1278, 1291, 1305, 1313, 1320, 1328, 1343, 1351, 1356, 1369, 1374, 1388, 1396, 1402, 1406, 1427, 1429, 1434, 1481, 1492, 1498, 1504, 1510, 1514, 2980, 2999, 3009, 3032, 3034, 3042, 3051, 3062, 3078, 3089, 3103, 3106, 3119, 3126, 3549
Zero-point energy: 7.448 eV
Entropy at 298.15 K (vibrations below 60 cm^-1 counted as 60): 564.2 J/(mol K)
Rotational constants (GHz): 0.504, 0.212, 0.168

FC(F)(F)O[C@@H]1C[C@@H]2CCOCN[C@H]2C[C@H]1C(F)(F)F, C11H15F6NO2:

35
FC(F)(F)O[C@@H]1C[C@@H]2CCOCN[C@H]2C[C@H]1C(F)(F)F
F -1.3668 -4.1285 0.8449
H 0.0756 -0.4107 2.4245
H 2.2769 2.3919 -3.0352
H -0.3106 0.1367 -1.5704
H 1.2317 -1.6895 -0.8937
C 0.8933 -0.9598 -0.1586
F -1.5731 -2.1989 3.2521
C -0.7289 -0.5961 1.7089
H -1.4744 2.4812 -0.6713
C 1.3836 1.8188 -2.7651
O 0.3022 -2.7401 1.3360
F 0.5382 -4.8724 1.5247
C 1.7102 0.8954 -1.5981
C 0.2504 3.3098 -1.2644
C -0.2244 -1.5768 0.6599
C -0.0468 -3.9224 0.8208
O 0.2941 2.6973 -2.5427
H -1.9969 0.5093 0.3737
H 0.8146 1.5627 0.8600
H -1.4697 1.4286 1.7754
H 1.7351 -0.7699 0.5148
H -0.2052 4.2841 -1.4247
H 2.3541 1.4024 -0.8743
C -1.8966 -1.1404 2.5115
H 1.2583 3.4524 -0.8668
C 0.4949 0.3398 -0.8550
F -2.9116 -1.5045 1.7141
H 1.0939 1.2282 -3.6330
H -1.0544 -1.8791 0.0181
C -1.1421 0.7087 1.0286
N -0.5403 2.6031 -0.3002
C -0.0295 1.3332 0.1964
F 0.3300 -4.0564 -0.4613
H 2.3051 0.0719 -2.0008
F -2.3709 -0.2098 3.3514

Vibrational wavenumbers, cm⁻¹: 38, 41, 54, 56, 60, 119, 137, 150, 166, 201, 220, 242, 258, 279, 301, 340, 349, 390, 422, 430, 454, 469, 487, 508, 528, 570, 578, 594, 621, 642, 667, 690, 710, 741, 793, 837, 867, 886, 904, 931, 941, 996, 1012, 1043, 1066, 1072, 1080, 1101, 1124, 1129, 1142, 1158, 1169, 1181, 1184, 1204, 1212, 1235, 1238, 1269, 1272, 1286, 1293, 1302, 1323, 1327, 1329, 1330, 1355, 1366, 1376, 1388, 1397, 1404, 1408, 1422, 1426, 1440, 1490, 1499, 1505, 1510, 1519, 1532, 2984, 3005, 3012, 3025, 3026, 3031, 3041, 3062, 3063, 3077, 3094, 3102, 3119, 3120, 3523
Zero-point energy: 7.443 eV
Entropy at 298.15 K (vibrations below 60 cm^-1 counted as 60): 568.1 J/(mol K)
Rotational constants (GHz): 0.509, 0.214, 0.163